Computed forces (eV/Å, ±0.009) and positions (Å), distorted molecules. Atoms in the order of the SMILES, hydrogens last

**C=C[C@H](CC)C[C@@H](C=C)CCO**

Energy above the relaxed shape: 2.305 eV

atom Fx Fy Fz x y z
C1 -4.069 0.977 2.758 -3.679 0.922 -0.420
C2 3.704 0.942 5.242 -2.577 0.803 -1.060
C3 -2.083 -2.894 -0.386 -1.181 0.831 -0.358
C4 1.671 2.657 1.052 -0.291 1.863 -0.898
C5 0.710 -1.236 2.170 -0.884 3.310 -0.673
C6 2.027 0.543 4.825 -0.646 -0.608 -0.623
C7 0.730 2.144 -0.509 0.738 -0.864 0.183
C8 -2.465 -3.018 -4.132 0.642 -0.604 1.683
C9 2.122 3.689 1.936 1.362 0.186 2.350
C10 -4.417 -3.185 -3.213 1.334 -2.208 -0.082
C11 2.261 4.292 2.694 2.630 -2.605 0.405
O12 0.798 -2.857 -2.908 3.071 -3.838 0.157
H13 -0.293 -0.199 -2.167 -3.666 1.053 0.734
H14 1.353 -0.403 1.070 -4.671 1.012 -0.977
H15 0.194 -0.605 -6.038 -2.565 0.692 -2.015
H16 -0.062 0.126 -0.910 -1.306 0.936 0.750
H17 -1.057 0.103 -0.282 0.701 1.825 -0.353
H18 -0.554 -0.179 -0.468 0.043 1.728 -1.921
H19 -1.195 -0.117 -0.701 -1.807 3.474 -1.151
H20 0.823 0.681 -0.318 -0.221 4.061 -1.015
H21 0.363 -0.492 -1.557 -1.070 3.514 0.444
H22 0.425 -0.347 -3.216 -0.410 -0.800 -1.588
H23 -0.826 -0.099 0.012 -1.278 -1.391 -0.244
H24 -0.658 -0.476 0.471 1.486 -0.128 -0.240
H25 -0.554 -0.526 0.808 -0.122 -1.202 2.113
H26 0.545 -0.180 -0.487 2.011 0.924 1.916
H27 -0.135 -0.209 1.285 1.183 0.393 3.365
H28 0.330 0.831 0.252 0.615 -3.029 0.230
H29 0.786 0.716 1.724 1.218 -2.434 -1.240
H30 0.067 -0.802 0.114 3.318 -1.775 0.062
H31 -0.396 0.088 -0.766 2.697 -2.512 1.520
H32 -0.143 0.036 1.644 3.155 -3.955 -0.829

**CC(C)CNC(=O)[C@@H](N)c1ccc(Cl)cc1**

Energy above the relaxed shape: 8.794 eV

atom Fx Fy Fz x y z
C1 -2.067 -4.821 3.510 -3.688 2.082 0.681
C2 -5.996 3.042 -5.050 -2.557 0.896 0.491
C3 -6.522 4.202 1.948 -3.095 0.028 -0.691
C4 3.989 -1.071 -1.577 -1.409 1.635 0.055
N5 -1.884 1.675 6.753 -0.264 0.600 -0.174
C6 3.304 -4.490 -1.800 0.195 0.415 -1.335
O7 -1.215 2.216 -3.505 -0.311 0.794 -2.335
C8 -2.428 -1.574 1.169 1.294 -0.724 -1.472
N9 1.217 1.143 6.719 2.104 -0.483 -2.644
C10 0.731 8.111 -13.902 1.975 -0.984 0.078
C11 -0.429 -10.186 12.195 1.439 -1.933 0.604
C12 4.920 9.381 -7.511 2.151 -2.354 1.920
C13 -3.958 -3.277 0.843 3.350 -1.396 2.194
Cl14 0.370 -0.257 0.401 4.108 -1.545 3.731
C15 -2.326 -0.551 -5.472 3.681 -0.329 1.435
C16 3.472 1.647 5.762 3.021 -0.158 0.071
H17 0.640 0.859 1.365 -3.412 2.738 1.449
H18 3.263 0.844 -1.075 -4.820 1.638 1.074
H19 -0.466 1.750 -3.567 -3.938 2.666 -0.090
H20 0.968 -1.757 2.877 -2.671 0.424 1.375
H21 0.813 -0.537 1.146 -3.344 0.612 -1.629
H22 3.659 -4.814 -1.410 -2.546 -0.744 -0.847
H23 2.331 0.803 -0.614 -4.177 -0.393 -0.364
H24 0.497 1.244 0.167 -1.062 2.184 0.900
H25 -0.365 -1.065 2.447 -1.447 2.198 -0.983
H26 -0.691 1.273 -2.306 0.128 0.120 0.705
H27 1.049 1.789 0.529 0.630 -1.701 -1.656
H28 -2.894 2.485 -4.103 1.589 -0.030 -3.251
H29 1.862 -3.312 -1.712 2.560 -1.254 -2.898
H30 -1.532 -0.021 -1.855 0.652 -2.626 0.613
H31 -2.568 -4.608 5.242 1.791 -2.882 2.610
H32 2.897 1.972 1.284 4.533 0.187 1.535
H33 -0.640 -2.097 1.102 3.274 0.731 -0.626

**CS/C=C(\CCl)C1CC1**

Energy above the relaxed shape: 8.278 eV

atom Fx Fy Fz x y z
C1 -6.011 0.871 0.355 -3.179 0.991 0.121
S2 0.534 -1.431 -1.093 -1.968 0.960 1.405
C3 4.974 4.896 5.790 -0.838 -0.088 0.463
C4 -8.359 -3.788 -5.914 0.601 0.022 0.669
C5 8.687 -4.861 0.706 1.033 0.927 1.491
Cl6 -0.086 0.710 -1.033 1.461 -0.162 3.309
C7 2.258 -6.168 3.610 1.372 -0.757 -0.246
C8 6.363 3.303 -1.946 2.059 -0.494 -1.431
C9 17.242 -5.713 5.793 1.002 -1.400 -1.766
H10 1.306 0.043 -1.153 -3.024 1.651 -0.693
H11 1.850 1.493 0.901 -3.778 0.037 -0.233
H12 2.533 -1.994 0.099 -4.181 1.696 0.459
H13 -2.337 -3.337 -4.047 -1.228 -0.632 -0.232
H14 2.401 1.137 -0.108 1.981 1.245 1.284
H15 -7.438 7.664 5.192 0.475 1.485 1.901
H16 -1.477 2.364 -2.232 1.939 -1.659 0.485
H17 -2.610 1.236 -0.028 3.180 -0.918 -1.492
H18 0.045 -1.926 -0.288 2.009 0.623 -1.708
H19 -20.255 9.726 -4.305 0.300 -1.018 -1.864
H20 0.380 -4.223 -0.298 1.154 -2.364 -1.631

**CC#CCO/C=C/c1ccc(C#N)cc1**

Energy above the relaxed shape: 1.284 eV

atom Fx Fy Fz x y z
C1 -0.161 2.073 1.218 0.409 1.316 -4.384
C2 2.315 -0.605 2.631 1.341 1.042 -3.291
C3 -2.785 0.710 -3.611 2.143 0.828 -2.361
C4 -2.293 0.611 1.779 3.110 0.547 -1.337
O5 -0.504 -0.860 -0.056 2.780 1.291 -0.115
C6 3.572 3.213 -0.226 1.662 0.870 0.590
C7 -1.792 -2.066 -0.202 0.834 -0.055 0.280
C8 -2.511 -1.827 -4.561 -0.251 -0.419 1.160
C9 1.998 0.746 1.638 -1.397 -1.109 0.542
C10 -0.398 -0.657 -1.825 -2.467 -1.480 1.318
C11 2.883 1.548 1.698 -2.529 -1.178 2.656
C12 -6.103 -1.449 3.801 -3.645 -1.523 3.416
N13 5.032 1.148 -3.070 -4.663 -1.771 4.054
C14 -1.883 -1.629 -4.756 -1.394 -0.494 3.306
C15 -1.470 0.396 5.435 -0.317 -0.135 2.440
H16 0.817 -0.398 -0.493 -0.539 1.739 -3.956
H17 -0.280 -0.380 0.227 0.847 2.070 -5.061
H18 -0.391 -1.285 -0.891 0.195 0.438 -4.907
H19 2.069 0.496 -0.558 4.034 0.929 -1.587
H20 0.300 -0.672 0.259 3.119 -0.503 -1.131
H21 -0.066 -0.047 0.373 1.564 1.523 1.436
H22 0.144 -0.476 -0.784 0.886 -0.571 -0.640
H23 -0.025 0.047 -0.439 -1.333 -1.413 -0.481
H24 0.143 0.360 0.564 -3.256 -2.050 0.808
H25 0.357 0.581 1.744 -1.504 -0.312 4.318
H26 1.033 0.421 0.107 0.446 0.377 2.963

**CP(C)CC[C@@H](Br)C=O**

Energy above the relaxed shape: 0.218 eV

atom Fx Fy Fz x y z
C1 -0.013 -0.231 0.142 2.252 -0.099 0.797
P2 -0.372 -0.140 0.260 0.710 0.249 1.732
C3 4.882 -0.147 -2.279 0.434 -1.377 2.608
C4 0.022 0.039 -0.071 -0.523 0.003 0.380
C5 0.001 0.003 -0.010 -0.538 1.175 -0.601
C6 -0.015 -0.030 -0.012 -1.580 0.972 -1.675
Br7 -0.001 0.009 -0.003 -1.809 2.583 -2.768
C8 -0.051 0.054 0.020 -1.243 -0.098 -2.690
O9 0.059 -0.038 0.000 -0.187 -0.677 -2.714
H10 -0.055 0.023 0.023 2.475 0.724 0.121
H11 0.019 -0.007 -0.016 2.176 -1.022 0.220
H12 -0.001 -0.003 -0.021 3.081 -0.184 1.499
H13 -0.867 0.081 -0.310 1.280 -1.482 3.334
H14 -0.458 0.558 0.641 0.592 -2.204 1.866
H15 -3.131 -0.181 1.617 -0.460 -1.416 3.062
H16 -0.007 0.010 0.018 -0.311 -0.932 -0.144
H17 -0.007 0.002 0.010 -1.503 -0.092 0.856
H18 -0.001 0.001 0.002 -0.751 2.101 -0.067
H19 -0.011 -0.004 0.008 0.435 1.285 -1.080
H20 0.016 0.002 -0.007 -2.572 0.788 -1.262
H21 -0.009 -0.003 -0.009 -2.030 -0.302 -3.433

**C/C(=C\Cl)c1cccs1**

Energy above the relaxed shape: 0.206 eV

atom Fx Fy Fz x y z
C1 0.445 0.665 -1.484 0.471 -1.320 1.869
C2 -1.446 -1.208 0.659 -0.427 -0.702 0.795
C3 1.769 0.669 -0.545 -1.774 -0.961 0.759
Cl4 -0.371 -0.313 0.466 -2.587 -1.905 1.909
C5 -0.978 1.039 -0.084 0.153 0.120 -0.258
C6 0.562 -0.270 -0.099 -0.467 1.183 -0.922
C7 1.634 -1.969 1.186 0.369 1.807 -1.887
C8 -1.018 1.391 -0.679 1.641 1.197 -1.902
S9 0.581 -0.484 0.103 1.752 -0.059 -0.787
H10 -0.013 -0.553 0.093 0.973 -0.475 2.368
H11 -0.472 0.420 0.671 1.239 -1.932 1.331
H12 0.048 0.056 0.048 -0.087 -1.939 2.559
H13 0.012 0.017 0.019 -2.405 -0.601 -0.039
H14 -0.072 -0.057 0.054 -1.463 1.522 -0.691
H15 -0.323 0.827 -0.657 0.125 2.651 -2.461
H16 -0.360 -0.230 0.251 2.503 1.500 -2.499

**O=C/N=C/C=C/CF**

Energy above the relaxed shape: 5.157 eV

atom Fx Fy Fz x y z
O1 -3.732 -5.694 -1.198 -0.915 3.252 2.151
C2 3.218 7.025 2.030 -1.701 2.154 1.951
N3 -1.156 -2.329 -3.793 -1.610 1.232 1.033
C4 3.005 4.310 7.425 -0.541 0.719 0.559
C5 -2.171 -2.588 -5.053 -0.296 -0.327 -0.236
C6 9.251 1.949 4.393 0.785 -0.908 -0.637
C7 -10.056 -5.600 2.101 1.504 -1.710 -1.663
F8 0.140 3.338 -1.454 1.863 -3.037 -1.071
H9 -0.301 0.466 1.246 -2.638 2.006 2.444
H10 -0.556 -1.210 -1.946 0.323 1.139 1.266
H11 -3.547 -0.293 -1.232 -0.933 -0.584 -0.996
H12 -0.750 -1.008 -1.062 1.611 -0.484 0.105
H13 3.165 1.430 -2.232 2.018 -1.285 -2.399
H14 3.489 0.204 0.772 0.313 -2.006 -2.283

**CC(=O)Cc1cc(NC(C)=O)no1**

Energy above the relaxed shape: 0.478 eV

atom Fx Fy Fz x y z
C1 0.011 0.043 0.031 -1.530 1.451 -2.824
C2 -0.051 -0.016 0.015 -0.052 1.528 -3.089
O3 0.022 0.005 -0.012 0.425 1.357 -4.185
C4 0.095 -0.104 0.004 0.858 1.865 -1.907
C5 -1.181 3.098 -0.980 0.452 1.227 -0.630
C6 5.326 -6.707 -2.037 0.697 0.117 -0.018
C7 -1.569 0.694 1.727 -0.026 0.048 1.129
N8 0.098 -0.091 -0.074 -0.127 -0.904 2.128
C9 0.032 0.006 -0.029 0.526 -2.114 2.143
C10 0.009 -0.013 0.018 0.258 -2.955 3.363
O11 -0.015 -0.007 0.020 1.273 -2.464 1.255
N12 -0.407 0.476 0.195 -0.748 1.137 1.247
O13 -0.605 0.679 0.315 -0.441 1.896 0.121
H14 0.011 -0.032 -0.017 -1.868 2.344 -2.296
H15 -0.001 -0.004 -0.007 -2.062 1.336 -3.762
H16 -0.006 -0.004 0.000 -1.740 0.604 -2.170
H17 -0.006 -0.043 0.030 0.834 2.951 -1.781
H18 -0.005 0.004 -0.002 1.870 1.575 -2.176
H19 -1.758 1.979 0.868 1.438 -0.723 -0.386
H20 0.015 0.031 -0.054 -0.745 -0.673 2.888
H21 0.000 -0.001 0.000 0.146 -3.989 3.049
H22 -0.007 0.001 0.005 -0.626 -2.641 3.913
H23 -0.009 0.006 -0.014 1.123 -2.895 4.022